**Geometry, computed (isolated molecules, Å, at the energy minimum)**

**C#C[C@@H]1C[C@@H](Br)CCC1=O, C8H9BrO**

19
C8H9BrO
C 0.46 1.31 0.28
H 1.08 1.64 -1.75
H 1.49 -0.07 1.55
H -0.19 -1.84 1.54
H -0.68 -0.11 -1.81
C -2.91 -0.47 0.53
C 1.09 0.84 -1.01
C -1.74 -0.73 0.68
H -0.56 1.67 0.11
H -3.94 -0.25 0.42
Br 1.42 2.87 0.96
C -0.31 -1.02 0.84
O 0.70 -2.58 -0.66
H 0.01 0.58 2.27
C 0.46 0.22 1.34
H 0.84 -0.79 -2.44
C 0.35 -0.39 -1.55
C 0.28 -1.47 -0.50
H 2.14 0.58 -0.82

Rotational constants (GHz): 1.689, 0.529, 0.461

**CC[C@@H]1NCC[C@@](F)(C=O)[C@@H]1OC, C9H16FNO2**

29
C9H16FNO2
C 0.00 -0.34 2.12
H -0.78 -0.76 4.10
O 1.53 -0.76 -0.28
C -0.40 2.17 -1.62
H -1.68 0.47 3.21
C 0.24 0.80 -1.57
C -1.79 -0.63 -1.16
H 0.71 0.42 2.48
H -2.38 -1.45 -1.56
H -1.09 0.94 0.81
H 1.30 1.22 0.26
H 0.00 2.81 -2.43
H 3.22 -0.00 0.64
C 0.72 0.39 -0.18
C 2.92 -0.51 -0.28
C -0.47 0.05 0.73
C -0.68 -0.26 -2.15
H -1.85 -1.23 2.77
H -0.71 -1.84 0.07
H -2.47 0.22 -1.03
H -0.06 -1.14 -2.35
H -1.10 0.08 -3.10
F 1.35 0.91 -2.41
H 3.41 -1.47 -0.33
H 0.56 -1.28 2.06
O -1.28 2.56 -0.89
H 3.22 0.09 -1.14
C -1.15 -0.47 3.11
N -1.29 -1.00 0.15

Rotational constants (GHz): 0.980, 0.705, 0.555

**NC[C@@H]1N[C@@H]2CO[C@H](O)C[C@@H]2C[C@H]1CNc1ccc[nH]1, C14H24N4O2**

44
C14H24N4O2
C -2.04 2.88 1.70
O -1.39 2.72 2.97
O 0.74 2.65 2.04
H 0.01 -2.86 -2.91
H 1.37 -4.42 -0.70
H 4.51 -1.44 -0.94
C -0.98 0.65 -1.17
C -2.00 1.63 0.82
C 3.60 -2.01 -1.01
N 0.26 -2.14 -2.25
H -0.35 -0.09 3.29
H 3.93 -3.90 0.04
N -1.07 1.81 -0.29
N 1.40 1.25 -1.77
H -2.48 0.27 2.40
H -2.99 1.49 0.38
N 2.51 -1.53 -1.69
H 0.08 0.13 -2.96
H 1.54 0.84 -0.86
H 0.88 3.55 2.36
H -0.15 2.04 0.08
C -1.68 0.39 1.67
C 3.28 -3.26 -0.52
H 2.42 -0.62 -2.11
H -0.98 -2.79 -0.65
C 1.49 -2.45 -1.63
C -0.69 -0.68 -0.43
C -1.64 -0.83 0.76
H 0.34 -0.67 -0.06
H -0.31 1.85 -2.80
H -3.07 3.14 1.95
C -0.85 -1.92 -1.31
C -0.18 2.02 2.91
H -1.59 3.71 1.16
H 0.50 0.33 1.82
H -2.65 -1.02 0.38
C 0.03 0.97 -2.27
C 1.94 -3.53 -0.92
H -1.96 0.54 -1.65
C -0.37 0.59 2.43
H -1.76 -1.83 -1.90
H 0.20 2.06 3.94
H -1.35 -1.72 1.34
H 1.53 2.24 -1.66

Rotational constants (GHz): 0.608, 0.212, 0.203